Geometry, calculated (isolated molecules, Å, at the energy minimum)

CC(=O)NC/C=N/CC(N)=O, C6H11N3O2

Rotational constants (GHz): 2.690, 0.404, 0.366

22
CC(=O)NC/C=N/CC(N)=O C6H11N3O2
C -2.320 -0.969 -2.640
C -1.712 -1.736 -1.493
O -1.809 -2.947 -1.391
N -1.047 -0.995 -0.572
C -0.453 -1.618 0.578
C 0.298 -0.622 1.398
N 0.408 0.591 1.047
C 1.149 1.476 1.925
C 2.251 2.250 1.215
N 2.265 2.139 -0.131
O 3.041 2.919 1.851
H -3.396 -1.129 -2.629
H -2.115 0.098 -2.595
H -1.933 -1.374 -3.572
H -0.975 0.005 -0.642
H 0.224 -2.421 0.273
H -1.212 -2.094 1.204
H 0.742 -0.999 2.324
H 0.463 2.225 2.324
H 1.610 0.958 2.770
H 2.952 2.653 -0.650
H 1.568 1.589 -0.597

CC(=O)NC/C=N\CCN, C6H13N3O

Rotational constants (GHz): 2.114, 0.782, 0.620

23
CC(=O)NC/C=N\CCN C6H13N3O
C 2.156 -0.598 2.237
C 0.846 0.149 2.298
O 0.404 0.599 3.343
N 0.212 0.300 1.108
C -1.059 0.989 1.029
C -1.213 1.648 -0.325
N -1.463 1.084 -1.438
C -1.594 -0.362 -1.492
C -0.461 -0.918 -2.343
N 0.831 -0.551 -1.751
H 2.345 -1.038 1.260
H 2.147 -1.376 2.996
H 2.960 0.095 2.480
H 0.578 -0.143 0.271
H -1.893 0.309 1.220
H -1.076 1.742 1.813
H -1.085 2.727 -0.354
H -1.578 -0.847 -0.513
H -2.542 -0.592 -1.978
H -0.535 -2.005 -2.358
H -0.573 -0.554 -3.367
H 1.019 0.424 -1.956
H 1.575 -1.081 -2.184

CC(=O)NC/C=N/CCO, C6H12N2O2

Rotational constants (GHz): 2.596, 0.532, 0.455

22
CC(=O)NC/C=N/CCO C6H12N2O2
C -3.153 1.664 -0.759
C -1.755 1.860 -1.288
O -1.465 2.773 -2.044
N -0.832 0.961 -0.871
C 0.532 1.052 -1.309
C 1.362 -0.026 -0.693
N 0.879 -0.865 0.124
C 1.775 -1.866 0.680
C 1.650 -1.853 2.192
O 0.332 -2.150 2.604
H -3.831 1.569 -1.603
H -3.249 0.791 -0.117
H -3.438 2.554 -0.202
H -1.063 0.205 -0.250
H 0.957 2.026 -1.051
H 0.597 0.980 -2.398
H 2.414 -0.050 -0.991
H 2.817 -1.696 0.384
H 1.457 -2.843 0.313
H 2.294 -2.617 2.623
H 1.969 -0.879 2.576
H -0.247 -1.589 2.082

CC(=O)NC/C=N\CCO, C6H12N2O2

Rotational constants (GHz): 2.066, 0.803, 0.625

22
CC(=O)NC/C=N\CCO C6H12N2O2
C -0.478 2.936 -0.918
C -1.408 1.773 -0.677
O -2.621 1.904 -0.647
N -0.803 0.569 -0.517
C -1.590 -0.614 -0.235
C -0.795 -1.857 -0.564
N 0.187 -2.343 0.081
C 0.672 -1.670 1.273
C 2.081 -1.176 1.029
O 2.019 -0.083 0.112
H -0.661 3.325 -1.917
H -0.715 3.723 -0.206
H 0.571 2.663 -0.824
H 0.202 0.511 -0.444
H -2.490 -0.575 -0.845
H -1.917 -0.631 0.808
H -1.089 -2.396 -1.462
H 0.710 -2.407 2.076
H 0.053 -0.831 1.606
H 2.524 -0.846 1.971
H 2.677 -1.988 0.613
H 2.871 0.014 -0.314